**Conformers of O=C(O)CNC(=O)N[N+](=O)[O-], computed (isolated molecules, atoms numbered as in the SMILES, hydrogens last, from a machine-learned potential, ±0.004 eV)**

conformer: shape | ΔE (eV)
1: O1-C2-O3-H12 0°; O1-C2-C4-N5 -1°; C2-C4-N5-C6 -178°; C4-N5-C6-O7 -1°; N5-C6-N8-N9 2°; hydrogen bond N5-H···O10 1.97 Å | 0.000
2: O1-C2-O3-H12 1°; O1-C2-C4-N5 -4°; C2-C4-N5-C6 -73°; C4-N5-C6-O7 -14°; N5-C6-N8-N9 -24°; hydrogen bond N5-H···O11 1.93 Å | 0.002
3: O1-C2-O3-H12 -1°; O1-C2-C4-N5 177°; C2-C4-N5-C6 -75°; C4-N5-C6-O7 -9°; N5-C6-N8-N9 -22°; hydrogen bond N5-H···O11 1.93 Å | 0.060
4: O1-C2-O3-H12 -178°; O1-C2-C4-N5 -122°; C2-C4-N5-C6 -78°; C4-N5-C6-O7 5°; N5-C6-N8-N9 15°; hydrogen bond O3-H···O7 1.81 Å; hydrogen bond N5-H···O11 1.94 Å | 0.087
5: O1-C2-O3-H12 0°; O1-C2-C4-N5 -180°; C2-C4-N5-C6 -179°; C4-N5-C6-O7 -1°; N5-C6-N8-N9 0°; hydrogen bond N5-H···O10 1.95 Å | 0.094

16
O=C(O)CNC(=O)N[N+](=O)[O-] conformer 1, 0.000 eV
O 1.6996 0.2826 1.9524
C 0.5424 0.2596 2.2749
O 0.1126 0.3828 3.5380
C -0.6124 0.0882 1.3267
N -0.0959 -0.0213 -0.0108
C -0.9564 -0.1382 -1.0272
O -2.1651 -0.1718 -0.9283
N -0.4261 -0.2272 -2.3361
N 0.8756 -0.2462 -2.7653
O 1.7636 -0.1415 -1.9353
O 1.0195 -0.3658 -3.9659
H 0.8964 0.4842 4.0926
H -1.2873 0.9386 1.4277
H -1.1787 -0.7982 1.6150
H 0.9001 0.0053 -0.1704
H -1.0877 -0.3311 -3.0880

16
O=C(O)CNC(=O)N[N+](=O)[O-] conformer 2, 0.002 eV
O -2.0824 0.4438 -0.3680
C -1.9779 -0.6749 0.0502
O -2.9753 -1.5749 0.0538
C -0.7228 -1.2685 0.6577
N 0.3884 -0.3617 0.5935
C 0.9576 -0.1607 -0.6100
O 0.7832 -0.8382 -1.5966
N 1.9093 0.8894 -0.7164
N 2.0167 2.0150 0.0746
O 2.6192 2.9407 -0.4272
O 1.5455 1.9841 1.2000
H -3.7416 -1.1436 -0.3445
H -0.9238 -1.5251 1.6955
H -0.4856 -2.1865 0.1253
H 0.4865 0.3749 1.2734
H 2.2029 1.0862 -1.6612

16
O=C(O)CNC(=O)N[N+](=O)[O-] conformer 3, 0.060 eV
O -1.0796 -1.9441 2.6816
C -0.5652 -1.2324 1.8641
O -0.0510 -0.0234 2.1416
C -0.4161 -1.6273 0.4070
N 0.1579 -0.6267 -0.4522
C -0.6056 0.4144 -0.8218
O -1.7958 0.5238 -0.6337
N 0.0221 1.4585 -1.5548
N 1.3615 1.7776 -1.6050
O 1.6097 2.9031 -1.9841
O 2.1771 0.9190 -1.3064
H -0.2093 0.1279 3.0822
H -1.4093 -1.8916 0.0527
H 0.2003 -2.5223 0.3740
H 1.1550 -0.5328 -0.5524
H -0.5517 2.2765 -1.6929

16
O=C(O)CNC(=O)N[N+](=O)[O-] conformer 4, 0.087 eV
O -0.0669 -3.4261 0.9211
C -0.5393 -2.3773 0.5849
O -1.5848 -1.8319 1.2133
C -0.0007 -1.5892 -0.6078
N 0.4425 -0.2467 -0.2695
C -0.4462 0.7304 -0.0905
O -1.6605 0.5822 -0.0937
N 0.0207 2.0339 0.1591
N 1.2904 2.5416 -0.0224
O 1.3668 3.7501 0.0025
O 2.2121 1.7543 -0.1615
H -1.8443 -1.0011 0.7731
H -0.7789 -1.5254 -1.3690
H 0.8471 -2.1354 -1.0049
H 1.4217 -0.0183 -0.2186
H -0.6797 2.7588 0.1841